## Calculated vibrations (isolated molecules, harmonic)

### O=C(Nc1ccccc1)[C@@H]1CCC[C@@H]2Sc3oncc3[C@H]21, C16H16N2O2S

Harmonic vibrations (cm^-1): 11, 26, 44, 63, 96, 110, 135, 166, 195, 221, 242, 262, 282, 324, 346, 360, 373, 403, 413, 451, 467, 507, 518, 547, 555, 592, 620, 625, 673, 704, 738, 750, 768, 770, 810, 839, 842, 847, 870, 879, 904, 923, 929, 945, 960, 986, 990, 1008, 1014, 1022, 1050, 1060, 1090, 1110, 1113, 1124, 1141, 1154, 1174, 1180, 1200, 1207, 1230, 1252, 1260, 1265, 1293, 1304, 1327, 1330, 1352, 1355, 1361, 1370, 1380, 1384, 1408, 1420, 1467, 1474, 1494, 1495, 1507, 1534, 1567, 1609, 1645, 1653, 1750, 2998, 3017, 3026, 3028, 3044, 3047, 3086, 3095, 3100, 3164, 3188, 3198, 3212, 3237, 3255, 3630
Zero-point energy: 781 kJ/mol
Entropy at 298.15 K (vibrations below 60 cm^-1 counted as 60): 556.9 J/(mol K)
Rotational constants (GHz): 0.509, 0.174, 0.140

### O=C(Nc1ccccc1)[C@@H]1CCC[C@H]2Sc3oncc3[C@@H]21, C16H16N2O2S

Harmonic vibrations (cm^-1): 25, 32, 46, 56, 81, 124, 136, 188, 208, 235, 246, 256, 294, 346, 355, 373, 396, 413, 417, 444, 488, 508, 540, 550, 602, 609, 621, 626, 648, 682, 705, 748, 768, 774, 814, 834, 845, 850, 873, 876, 899, 918, 924, 928, 952, 978, 987, 996, 1006, 1016, 1051, 1059, 1072, 1094, 1110, 1116, 1130, 1174, 1186, 1200, 1208, 1212, 1223, 1243, 1274, 1277, 1287, 1296, 1322, 1330, 1343, 1356, 1359, 1377, 1380, 1382, 1400, 1414, 1464, 1476, 1484, 1497, 1506, 1535, 1581, 1602, 1649, 1652, 1739, 2985, 3026, 3034, 3041, 3044, 3048, 3090, 3099, 3125, 3160, 3186, 3196, 3210, 3239, 3258, 3579
Zero-point energy: 781 kJ/mol
Entropy at 298.15 K (vibrations below 60 cm^-1 counted as 60): 552.6 J/(mol K)
Rotational constants (GHz): 0.393, 0.235, 0.174

### O=C(Nc1ccccc1)[C@@H]1CCC[C@H]2Sc3oncc3[C@H]21, C16H16N2O2S

Harmonic vibrations (cm^-1): 20, 30, 38, 62, 88, 111, 140, 156, 198, 222, 232, 261, 289, 326, 351, 374, 390, 403, 413, 471, 512, 517, 548, 562, 575, 591, 623, 625, 669, 697, 703, 742, 760, 770, 796, 838, 840, 847, 863, 882, 906, 920, 920, 934, 948, 976, 986, 1005, 1015, 1029, 1051, 1060, 1080, 1090, 1110, 1118, 1135, 1172, 1175, 1182, 1198, 1201, 1229, 1241, 1252, 1267, 1289, 1303, 1308, 1329, 1340, 1354, 1361, 1366, 1380, 1398, 1408, 1416, 1471, 1475, 1486, 1496, 1504, 1534, 1566, 1612, 1646, 1653, 1748, 3026, 3027, 3036, 3046, 3060, 3071, 3079, 3089, 3097, 3166, 3187, 3197, 3211, 3237, 3253, 3624
Zero-point energy: 781 kJ/mol
Entropy at 298.15 K (vibrations below 60 cm^-1 counted as 60): 555.4 J/(mol K)
Rotational constants (GHz): 0.533, 0.195, 0.152

### NC[C@@H]1C[C@@H](C(N)=O)OC1=O, C6H10N2O3

Harmonic vibrations (cm^-1): 51, 62, 83, 112, 187, 233, 290, 303, 349, 363, 432, 495, 508, 550, 589, 636, 693, 731, 787, 797, 851, 870, 928, 986, 988, 1021, 1074, 1094, 1110, 1131, 1175, 1184, 1224, 1275, 1311, 1329, 1348, 1366, 1388, 1410, 1424, 1503, 1506, 1614, 1665, 1773, 1845, 3022, 3043, 3088, 3091, 3114, 3156, 3512, 3600, 3601, 3740
Zero-point energy: 452 kJ/mol
Entropy at 298.15 K (vibrations below 60 cm^-1 counted as 60): 427.9 J/(mol K)
Rotational constants (GHz): 2.160, 0.772, 0.647